**Geometry, calculated (gas phase, Å, at the energy minimum)**

CSc1ccc2cccc(C=O)c2c1, C12H10OS

Rotational constants (GHz): 1.006, 0.475, 0.323

24
CSc1ccc2cccc(C=O)c2c1
H -1.420 -2.620 2.306
C 0.176 -0.432 0.209
O 2.670 0.329 -1.336
H 2.560 -2.810 0.750
C -0.620 -2.211 1.703
C 2.589 -0.670 -0.653
S -1.717 2.905 -1.169
C 1.605 -2.305 0.825
H 0.712 1.197 -1.079
C -2.098 -0.335 1.104
C -1.300 1.405 -0.366
H 0.027 2.524 -2.789
H -2.877 -0.772 1.715
C -0.077 0.783 -0.476
H 3.454 -1.354 -0.576
C -0.849 -1.000 1.010
C -0.211 3.296 -2.062
H 0.754 -3.784 2.147
C 0.586 -2.859 1.616
H 0.624 3.437 -1.380
H -3.278 1.336 0.513
H -0.412 4.230 -2.582
C 1.426 -1.123 0.132
C -2.323 0.835 0.437

C#CCC(=O)OCS(C)(=O)=O, C6H8O4S

Rotational constants (GHz): 1.666, 0.657, 0.570

19
C#CCC(=O)OCS(C)(=O)=O
H 2.965 -0.357 -0.779
C 1.345 -0.233 0.606
H -2.759 1.182 0.313
C 2.427 0.414 -0.229
C 1.293 2.137 -1.916
C 1.824 1.363 -1.163
C -0.448 -1.746 0.499
H -0.530 -2.766 0.133
H -1.590 0.740 1.595
O -2.073 -0.984 -1.415
H -1.012 1.181 -0.051
O 1.097 0.033 1.749
H 3.111 0.921 0.446
O -2.992 -1.596 0.814
C -1.802 0.712 0.531
S -1.988 -0.962 0.012
H -0.368 -1.711 1.582
O 0.666 -1.141 -0.132
H 0.836 2.814 -2.594

OCCOc1ccncc1, C7H9NO2

Rotational constants (GHz): 4.144, 0.654, 0.588

19
OCCOc1ccncc1
O 1.249 0.362 -3.201
H 1.689 0.813 -2.477
H -1.143 -1.610 0.429
C -0.137 0.394 -2.933
N -0.019 -0.489 3.398
H -0.626 -0.165 -3.728
C -0.627 -1.228 2.474
C 0.071 0.170 0.673
C -0.619 -0.956 1.108
H -0.518 1.419 -2.946
C 0.715 0.961 1.623
C -0.463 -0.241 -1.606
H 1.132 1.189 3.706
H -1.161 -2.098 2.835
H 1.257 1.842 1.313
H -1.543 -0.267 -1.442
C 0.639 0.590 2.952
H -0.061 -1.255 -1.564
O 0.165 0.568 -0.615

COCC(=O)NCc1ccccc1, C10H13NO2

Rotational constants (GHz): 1.537, 0.376, 0.356

26
COCC(=O)NCc1ccccc1
C -1.334 -2.722 2.224
N 0.323 1.169 0.329
C -2.020 -0.942 0.198
H -2.467 -4.174 1.123
H 3.456 0.868 -2.901
H 1.314 2.820 -2.131
C -2.120 -3.151 1.162
C -0.891 -1.402 2.271
C 3.567 1.493 -2.011
H -1.540 1.605 1.058
O 2.442 1.372 -1.167
C -2.461 -2.258 0.149
H 1.075 1.163 -2.708
C 1.260 1.772 -1.818
C -1.228 -0.505 1.262
H -2.281 -0.243 -0.586
H 1.267 0.873 0.512
H -0.351 1.158 2.287
C -0.731 0.917 1.295
H -0.281 -1.068 3.102
H -3.077 -2.588 -0.676
H 3.711 2.531 -2.322
C 0.057 1.628 -0.908
O -1.055 1.930 -1.313
H -1.067 -3.409 3.015
H 4.432 1.163 -1.445

C=CC(=C)C#N, C5H5N

Rotational constants (GHz): 4.795, 3.684, 2.083

11
C=CC(=C)C#N
H -1.688 -1.778 0.097
C 0.409 1.551 0.981
H 1.257 1.796 0.355
C -0.334 0.466 0.749
N 1.919 0.028 -1.902
H -1.180 0.233 1.384
H -0.643 -2.247 -1.363
H 0.181 2.213 1.802
C -0.092 -0.480 -0.339
C -0.849 -1.568 -0.551
C 1.020 -0.214 -1.214